Computed isomers (isolated molecules, 298.15 K):

C4H8F3NO3Si (±2 kJ/mol)

isomer,ΔH relative to the lowest isomer listed (kJ/mol)
CC(=O)N[SiH2]OCOC(F)(F)F,52.5
CC(=O)NCO[SiH2]OC(F)(F)F,0.0

C10H16N2O2 (±1 kJ/mol)

isomer,ΔH relative to the lowest isomer listed (kJ/mol)
C=C[C@]12CN[C@H](C(N)=O)C[C@@H]1CCO2,25.6
C=C[C@]12CN[C@@H](C(N)=O)C[C@@H]1CCO2,23.1
C=C[C@]12CN[C@H](C(N)=O)C[C@H]1CCO2,13.6
C=C[C@]12CN[C@@H](C(N)=O)C[C@H]1CCO2,0.0

C2H5BrO (±0.9 kJ/mol)

isomer,ΔH relative to the lowest isomer listed (kJ/mol)
COCBr,58.6
OCCBr,19.2
C[C@H](O)Br,0.0